Isomers, computed (isolated molecules, 298.15 K)

C5H6O4 (±0.19 kcal/mol):

isomer: ΔH relative to the lowest isomer listed (kcal/mol)
O=C/C=C\OCC(=O)O: 2.8
O=C/C=C/OCC(=O)O: 0.0

C11H21Br (±0.5 kcal/mol):

CC(C)(C)CC[C@@H](Br)C1CCC1: 17.8
CC(C)(C)[C@@H]1CCC[C@@H](Br)CC1: 2.6
CC(C)[C@@H]1CC(Br)C[C@H]1C(C)C: 0.0

C16H30N2O (±0.3 kcal/mol):

C1CC[C@@H](C[C@H]2CCC[C@@H]3CNCC[C@@H]3O2)CNC1: 2.0
C1CC[C@@H](C[C@@H]2CCC[C@@H]3CNCC[C@@H]3O2)CNC1: 1.2
C1CC[C@@H](C[C@@H]2CCC[C@@H]3CNCC[C@H]3O2)CNC1: 0.5
C1CC[C@@H](C[C@@H]2CCC[C@H]3CNCC[C@@H]3O2)CNC1: 0.0

C9H15FS (±0.2 kcal/mol):

F[C@@H]1CCCC[C@@H]2SCC[C@H]12: 1.6
F[C@@H]1CCCC[C@H]2SCC[C@H]12: 1.0
F[C@@H]1CCCC[C@H]2SCC[C@@H]12: 0.2
F[C@@H]1CCCC[C@@H]2SCC[C@@H]12: 0.0

C13H11F2N3O2S2 (±0.3 kcal/mol):

O=C(Oc1ccnnc1)[C@@H]1CC[C@H](C(F)F)c2cnsc2S1: 0.5
O=C(Oc1ccnnc1)[C@@H]1CC[C@@H](C(F)F)c2cnsc2S1: 0.0

C10H12N2O2 (±0.6 kcal/mol):

O=[N+]([O-])N1CC[C@@H](c2ccccc2)C1: 80.3
O=[N+]([O-])[C@@H]1CCN(c2ccccc2)C1: 72.1
CC#C[C@@H](N)C(=O)NCc1ccco1: 53.6
N#Cc1ccc(COCOCN)cc1: 28.6
CC(=O)CC(=N)OCc1ccncc1: 19.5
N=C(CC(N)=O)OCc1ccccc1: 0.0

C9H10NOP (±0.5 kcal/mol):

CP(C)c1ccc2cnoc2c1: 56.9
CP(C)c1ccc2cocc2n1: 54.0
N#CC[P@@H]COc1ccccc1: 52.6
N#Cc1ccc([P@@H]CCO)cc1: 44.8
C#Cc1cccnc1P(C)(C)=O: 41.4
CP(C)c1ccc2ocnc2c1: 31.0
CP(C)(=O)c1ccc(C#N)cc1: 0.3
CP(C)(=O)c1cccc(C#N)c1: 0.0

C6H9NO2 (±0.19 kcal/mol):

C=C(/C=C\N)CC(=O)O: 0.3
C=C(/C=C/N)CC(=O)O: 0.0